Geometry (computed, gas phase, Å, at the energy minimum)

30
C16H12N2
C 0.3736 0.2989 -2.3003
H 0.0810 2.1074 -3.2743
H 0.7742 4.1349 -1.8154
C -0.3622 2.4314 -1.1722
C 0.1036 3.7443 -1.0611
C -1.2516 1.9500 -0.2068
N 1.2546 -0.8428 1.1509
H -0.3216 -5.8257 0.7948
H -0.5434 -4.3290 -1.1755
C -0.0042 -4.7943 0.8529
C 0.5386 -4.3012 2.0608
C 0.0550 1.6029 -2.3150
H 0.5607 -0.1999 -3.2425
C -1.6344 2.7497 0.8619
H -1.6530 0.9505 -0.3051
C -0.2729 4.5420 0.0122
C 0.8255 -2.1358 1.0459
C 0.9503 -2.9960 2.1578
C 0.2787 -2.6264 -0.1613
H -1.4370 4.6654 1.8126
H 0.1061 5.5511 0.0910
H 1.3737 -2.5937 3.0669
H -2.3246 2.3644 1.5989
C 1.0915 -0.0925 0.0950
N 0.1355 -1.8244 -1.2543
C -1.1398 4.0447 0.9794
H 1.4362 0.9319 0.1534
C 0.5063 -0.5696 -1.1209
C -0.1308 -3.9765 -0.2410
H 0.6303 -4.9615 2.9112
SMILES: C(=C/c1cnc2ccccc2n1)/c1ccccc1

30
C16H12N2
C 0.4799 1.3472 2.5015
C 0.9331 2.5987 4.9715
H -1.5632 -2.7261 0.3037
H 1.1052 3.0784 5.9243
C 0.2785 0.7397 1.1875
H -0.7736 -1.0115 1.7338
H 0.6818 1.2824 0.3398
N -0.0301 -0.3146 -1.4551
H -0.6954 -2.4564 -6.1878
C -0.5683 -2.0297 -5.2032
H 0.4678 -0.2834 -5.9432
C 1.1808 2.5547 2.5783
C 0.0073 0.7767 3.6906
H 1.5505 3.0050 1.6665
C 0.0971 -0.7891 -5.0629
H 1.9534 4.1083 3.8367
C -1.0501 -2.6887 -4.1018
C -0.2133 -0.8872 -2.6728
H -0.1406 0.9419 5.8180
C 0.2312 1.3961 4.9102
H -0.5385 -0.1562 3.6649
C -0.5070 -0.9667 -0.4139
N -1.3700 -2.7920 -1.7305
C 0.2738 -0.2263 -3.8258
H -1.5631 -3.6365 -4.1789
C -0.3500 -0.4187 0.9323
C 1.4076 3.1763 3.8007
H 0.7784 0.7200 -3.6943
C -1.1811 -2.2150 -0.5732
C -0.8819 -2.1273 -2.8168
SMILES: C(=C\c1cnc2ccccc2n1)/c1ccccc1